Calculated conformers (isolated molecules, atoms numbered as in the SMILES, hydrogens last, from a machine-learned potential, ±0.1 kcal/mol)

CCCC(=O)O/N=C\C(F)(F)F:

conformer: shape | ΔE (kcal/mol)
1: C1-C2-C3-C4 -68°; C2-C3-C4-O5 -19°; C3-C4-O6-N7 178°; C4-O6-N7-C8 -180°; N7-C8-C9-F10 -61° | 0.00
2: C1-C2-C3-C4 179°; C2-C3-C4-O5 2°; C3-C4-O6-N7 -180°; C4-O6-N7-C8 -179°; N7-C8-C9-F10 60° | 0.10
3: C1-C2-C3-C4 -59°; C2-C3-C4-O5 112°; C3-C4-O6-N7 176°; C4-O6-N7-C8 180°; N7-C8-C9-F10 179° | 0.43
4: C1-C2-C3-C4 -178°; C2-C3-C4-O5 104°; C3-C4-O6-N7 177°; C4-O6-N7-C8 -178°; N7-C8-C9-F10 179° | 0.56

O=C1[C@@H](c2ccc(F)cc2)CC[C@@H]1[C@@H]1CO1:

1: C2-C3-C4-C5 122°; C12-C13-C14-C15 27° | 0.00
2: C2-C3-C4-C5 54°; C12-C13-C14-C15 153° | 0.78
3: C2-C3-C4-C5 114°; C12-C13-C14-C15 42° | 0.91

O=C1[C@H]([C@@H]2CO2)CC[C@@H]1c1ccc(F)cc1:

1: C2-C3-C4-C5 32°; C8-C9-C10-C11 -60° | 0.00
2: C2-C3-C4-C5 -96°; C8-C9-C10-C11 108° | 2.03
3: C2-C3-C4-C5 19°; C8-C9-C10-C11 -2° | 2.19
4: C2-C3-C4-C5 -99°; C8-C9-C10-C11 2° | 2.27

O=C1[C@H]([C@H]2CO2)CC[C@@H]1c1ccc(F)cc1:

1: C2-C3-C4-C5 -155°; C8-C9-C10-C11 -63° | 0.00
2: C2-C3-C4-C5 -157°; C8-C9-C10-C11 119° | 0.03
3: C2-C3-C4-C5 -147°; C8-C9-C10-C11 91° | 0.19
4: C2-C3-C4-C5 -160°; C8-C9-C10-C11 -1° | 0.54
5: C2-C3-C4-C5 92°; C8-C9-C10-C11 173° | 0.84

COC(=O)C/C=C/B(O)O:

1: C1-O2-C3-O4 0°; O2-C3-C5-C6 -161°; C3-C5-C6-C7 133°; C6-C7-B8-O9 7°; C7-B8-O9-H18 3° | 0.00
2: C1-O2-C3-O4 0°; O2-C3-C5-C6 -162°; C3-C5-C6-C7 132°; C6-C7-B8-O9 18°; C7-B8-O9-H18 5° | 2.29
3: C1-O2-C3-O4 1°; O2-C3-C5-C6 65°; C3-C5-C6-C7 120°; C6-C7-B8-O9 -179°; C7-B8-O9-H18 180° | 2.87

CN(C)[C@@H]1C[C@@H](NC(=O)O)CCN1:

1: C1-N2-C4-C5 -75°; C5-C6-N7-C8 -162°; C6-N7-C8-O9 4°; N7-C8-O10-H25 -179°; N2 on C4 equatorial; N7 on C6 axial | 0.00
2: C1-N2-C4-C5 -176°; C5-C6-N7-C8 -159°; C6-N7-C8-O9 10°; N7-C8-O10-H25 -179°; N2 on C4 axial; N7 on C6 equatorial | 0.49
3: C1-N2-C4-C5 -166°; C5-C6-N7-C8 -78°; C6-N7-C8-O9 -4°; N7-C8-O10-H25 179°; N2 on C4 equatorial; N7 on C6 axial | 1.85
4: C1-N2-C4-C5 -51°; C5-C6-N7-C8 -159°; C6-N7-C8-O9 -175°; N7-C8-O10-H25 179°; N2 on C4 equatorial; N7 on C6 axial | 2.39
5: C1-N2-C4-C5 -72°; C5-C6-N7-C8 -75°; C6-N7-C8-O9 -7°; N7-C8-O10-H25 179° | 3.81